# Conformers (computed, isolated molecules, atoms numbered as in the SMILES, hydrogens last, ±0.1 kcal/mol)

## O=C(O)[C@@H]1CC[C@@H]2C[C@H](Oc3ccsc3)N[C@@H]2C1

conformer	shape	relative energy (kcal/mol)
1	O1-C2-O3-H19 1°; O1-C2-C4-C5 14°; C8-C9-O10-C11 77°; C9-O10-C11-C12 174°; C2 on C4 equatorial; C8 on C7 axial; N16 on C17 equatorial	0.00
2	O1-C2-O3-H19 -1°; O1-C2-C4-C5 102°; C8-C9-O10-C11 -178°; C9-O10-C11-C12 -20°; C2 on C4 equatorial; C8 on C7 axial; N16 on C17 equatorial	1.21
3	O1-C2-O3-H19 0°; O1-C2-C4-C5 -128°; C8-C9-O10-C11 76°; C9-O10-C11-C12 -4°; C2 on C4 equatorial; C8 on C7 axial; N16 on C17 equatorial	2.39
4	O1-C2-O3-H19 1°; O1-C2-C4-C5 14°; C8-C9-O10-C11 172°; C9-O10-C11-C12 177°	4.69
5	O1-C2-O3-H19 1°; O1-C2-C4-C5 20°; C8-C9-O10-C11 -178°; C9-O10-C11-C12 -13°	4.87

## O=C(O)[C@@H]1CC[C@H]2C[C@H](Oc3ccsc3)N[C@H]2C1

conformer	shape	relative energy (kcal/mol)
1	O1-C2-O3-H19 0°; O1-C2-C4-C5 125°; C8-C9-O10-C11 175°; C9-O10-C11-C12 -179°; C2 on C4 axial; C8 on C7 axial; N16 on C17 equatorial	0.00
2	O1-C2-O3-H19 0°; O1-C2-C4-C5 9°; C8-C9-O10-C11 178°; C9-O10-C11-C12 173°	0.45
3	O1-C2-O3-H19 1°; O1-C2-C4-C5 14°; C8-C9-O10-C11 80°; C9-O10-C11-C12 175°	0.51
4	O1-C2-O3-H19 0°; O1-C2-C4-C5 117°; C8-C9-O10-C11 81°; C9-O10-C11-C12 178°	1.07
5	O1-C2-O3-H19 0°; O1-C2-C4-C5 -135°; C8-C9-O10-C11 80°; C9-O10-C11-C12 175°	1.49

## O=C(O)[C@@H]1CC[C@@H]2CNC[C@]2(C(F)(F)F)C1

conformer	shape	relative energy (kcal/mol)
1	O1-C2-O3-H17 0°; O1-C2-C4-C5 110°; C10-C11-C12-F13 -180°; C2 on C4 equatorial; C8 on C7 axial; C10 on C11 equatorial; C12 on C11 axial	0.00
2	O1-C2-O3-H17 1°; O1-C2-C4-C5 9°; C10-C11-C12-F13 180°; C2 on C4 equatorial; C8 on C7 axial; C10 on C11 equatorial; C12 on C11 axial	0.02
3	O1-C2-O3-H17 -1°; O1-C2-C4-C5 96°; C10-C11-C12-F13 52°	0.54
4	O1-C2-O3-H17 1°; O1-C2-C4-C5 19°; C10-C11-C12-F13 -68°	0.63
5	O1-C2-O3-H17 1°; O1-C2-C4-C5 13°; C10-C11-C12-F13 -179°	0.63

## O=C(O)[C@@H]1CC[C@H]2CNC[C@]2(C(F)(F)F)C1

conformer	shape	relative energy (kcal/mol)
1	O1-C2-O3-H17 0°; O1-C2-C4-C5 109°; C10-C11-C12-F13 -72°; C2 on C4 equatorial; C8 on C7 equatorial; C10 on C11 equatorial; C12 on C11 axial	0.00
2	O1-C2-O3-H17 1°; O1-C2-C4-C5 16°; C10-C11-C12-F13 -73°; C2 on C4 equatorial; C8 on C7 equatorial; C10 on C11 equatorial; C12 on C11 axial	0.34
3	O1-C2-O3-H17 0°; O1-C2-C4-C5 108°; C10-C11-C12-F13 -71°; C2 on C4 equatorial; C8 on C7 equatorial; C10 on C11 equatorial; C12 on C11 axial	1.58
4	O1-C2-O3-H17 0°; O1-C2-C4-C5 14°; C10-C11-C12-F13 169°; C2 on C4 equatorial; C8 on C7 equatorial; C10 on C11 equatorial; C12 on C11 axial	1.96
5	O1-C2-O3-H17 1°; O1-C2-C4-C5 141°; C10-C11-C12-F13 -65°	4.30

## O=C(O)[C@@H]1CC[C@@H]2COCN[C@@H]2C[C@H](F)C1

conformer	shape	relative energy (kcal/mol)
1	O1-C2-O3-H17 2°; O1-C2-C4-C5 20°	0.00
2	O1-C2-O3-H17 0°; O1-C2-C4-C5 -101°	0.57
3	O1-C2-O3-H17 1°; O1-C2-C4-C5 18°	1.12
4	O1-C2-O3-H17 0°; O1-C2-C4-C5 -113°	1.73
5	O1-C2-O3-H17 2°; O1-C2-C4-C5 20°	2.19

## O=C(O)[C@@H]1CC[C@H]2COCN[C@@H]2C[C@@H](F)C1

conformer	shape	relative energy (kcal/mol)
1	O1-C2-O3-H17 1°; O1-C2-C4-C5 18°; C6 on C7 equatorial; C13 on C12 equatorial	0.00
2	O1-C2-O3-H17 0°; O1-C2-C4-C5 -124°; C6 on C7 equatorial; C13 on C12 equatorial	0.72
3	O1-C2-O3-H17 -1°; O1-C2-C4-C5 103°	2.65
4	O1-C2-O3-H17 1°; O1-C2-C4-C5 28°	2.85
5	O1-C2-O3-H17 -1°; O1-C2-C4-C5 99°; C6 on C7 equatorial; C13 on C12 equatorial	3.06